Geometry and vibrations (calculated, isolated molecules, Å, at the energy minimum):

O=P(O)(O)c1ncccc1S, C5H6NO3PS:

17
O=P(O)(O)c1ncccc1S
O 2.5470 -0.3286 -1.1900
C -1.6885 1.4782 1.1796
C -0.0667 -0.2917 1.1287
O 0.6447 -0.5368 -2.7500
O 1.1602 -2.4554 -1.0796
S 0.8806 -1.4856 2.0084
H -0.0204 0.1672 -2.6198
H 1.0635 -2.3115 0.9604
P 1.1254 -1.0169 -1.3428
C 0.0153 -0.0886 -0.2534
H -2.3728 2.1190 1.7153
H -2.1499 2.2997 -0.7624
H 3.1371 -0.8712 -0.6585
H -1.0351 0.3962 2.9181
C -0.9402 0.5250 1.8487
C -1.5666 1.5836 -0.2010
N -0.7337 0.8173 -0.9019

Frequencies (harmonic, cm-1): 48, 104, 152, 174, 218, 254, 282, 303, 372, 396, 418, 422, 460, 479, 537, 541, 587, 667, 762, 787, 812, 895, 956, 970, 986, 1003, 1052, 1068, 1097, 1141, 1163, 1186, 1255, 1275, 1313, 1444, 1467, 1601, 1614, 2602, 3190, 3196, 3217, 3557, 3842
Zero-point energy: 298.3 kJ/mol
Entropy at 298.15 K (vibrations below 60 cm^-1 counted as 60): 422.1 J/(mol K)
Rotational constants (GHz): 1.211, 0.817, 0.544

O=S(=O)(O)Oc1ncccc1Cl, C5H4ClNO4S:

16
O=S(=O)(O)Oc1ncccc1Cl
H 0.9259 -0.5380 3.1800
C 0.9968 0.3051 1.2227
C 0.4532 0.2275 -0.0620
H -0.7230 -0.3336 -2.1740
H -1.7075 -2.1755 0.2077
O -1.1869 2.1368 -1.5299
O 0.7645 2.3588 -3.0339
C -0.9396 -1.4879 0.5303
H -0.8567 -2.1872 2.5518
Cl 2.2015 1.4634 1.5937
C 0.5252 -0.5770 2.1780
O 0.9497 1.0694 -1.0157
O -0.4082 0.2719 -2.8940
C -0.4647 -1.4904 1.8275
S -0.0517 1.6005 -2.1803
N -0.4782 -0.6440 -0.4019

Frequencies (harmonic, cm-1): 49, 75, 130, 163, 214, 271, 312, 392, 425, 438, 455, 504, 534, 570, 580, 638, 710, 743, 768, 804, 811, 891, 917, 961, 996, 1085, 1101, 1161, 1250, 1262, 1278, 1307, 1341, 1469, 1482, 1500, 1617, 1637, 3204, 3213, 3230, 3290
Zero-point energy: 261.8 kJ/mol
Entropy at 298.15 K (vibrations below 60 cm^-1 counted as 60): 419.7 J/(mol K)
Rotational constants (GHz): 1.220, 0.584, 0.429

O=[N+]([O-])c1ccc(-c2cccnc2S)cc1, C11H8N2O2S:

24
O=[N+]([O-])c1ccc(-c2cccnc2S)cc1
H -3.5387 -0.1277 0.1807
S 0.0299 1.4584 -2.5932
H 3.9844 3.1195 -0.6871
C -2.5217 -0.4843 0.2206
O -3.1604 -3.8947 0.9565
H -0.8392 -3.3778 0.7908
H 3.8755 1.7949 1.4202
O -4.5296 -2.2377 0.6868
C -1.4435 0.3620 0.0060
H 0.7403 2.2837 -3.3693
H 1.0923 -1.8510 0.4051
C 1.0245 0.7799 -0.1175
H 1.9136 0.2775 1.7614
C 3.1002 1.7069 0.6745
C 0.0808 -1.4715 0.3620
C 1.1991 1.5616 -1.2735
C 3.1610 2.4438 -0.4982
N -3.4076 -2.7192 0.7317
N 2.2373 2.3749 -1.4598
C -0.1339 -0.1208 0.0740
H -1.6195 1.4072 -0.2053
C 2.0131 0.8641 0.8578
C -2.2713 -1.8183 0.5004
C -0.9865 -2.3316 0.5750

Frequencies (harmonic, cm-1): 35, 47, 61, 81, 138, 158, 222, 243, 285, 302, 334, 390, 418, 430, 475, 490, 517, 542, 566, 638, 650, 707, 715, 762, 772, 792, 814, 854, 868, 879, 918, 969, 988, 994, 999, 1018, 1037, 1083, 1120, 1128, 1135, 1162, 1199, 1241, 1266, 1310, 1329, 1340, 1386, 1417, 1447, 1480, 1538, 1583, 1603, 1626, 1650, 1652, 2714, 3182, 3186, 3193, 3199, 3217, 3235, 3236
Zero-point energy: 448.4 kJ/mol
Entropy at 298.15 K (vibrations below 60 cm^-1 counted as 60): 483.1 J/(mol K)
Rotational constants (GHz): 1.221, 0.240, 0.213

O=[N+]([O-])c1ccc(-c2ncccc2Cl)cc1, C11H7ClN2O2:

23
O=[N+]([O-])c1ccc(-c2ncccc2Cl)cc1
C -1.3179 -0.6188 1.8851
C 0.1810 -1.2423 -0.8192
C 0.1266 -0.0299 -0.1298
C 1.0568 0.9698 -0.4225
C 1.1559 -1.4622 -1.7818
H -0.5484 -2.0125 -0.6192
H 2.7832 1.5123 -1.5995
O 3.0857 -1.7446 -3.6572
O 3.9521 0.1888 -3.2060
H -2.8931 2.7989 1.4596
H -3.7185 1.3028 3.2767
H 1.2076 -2.3861 -2.3352
C -2.4686 1.8143 1.6018
N -1.5015 1.4702 0.7553
C 2.0483 0.7581 -1.3678
C -2.3280 -0.2564 2.7658
C -0.9316 0.2617 0.8669
N 3.1180 -0.6892 -3.0417
H -2.6193 -0.9364 3.5526
C 2.0781 -0.4588 -2.0310
Cl -0.5309 -2.1383 2.1365
C -2.9266 0.9831 2.6162
H 0.9913 1.9155 0.0946

Frequencies (harmonic, cm-1): 37, 49, 62, 86, 142, 171, 222, 246, 292, 324, 398, 418, 436, 466, 491, 515, 550, 566, 635, 645, 704, 717, 757, 790, 798, 811, 851, 869, 880, 962, 987, 998, 999, 1032, 1046, 1062, 1112, 1122, 1134, 1154, 1200, 1234, 1259, 1317, 1330, 1343, 1386, 1429, 1464, 1474, 1539, 1583, 1602, 1621, 1651, 1653, 3183, 3206, 3210, 3211, 3220, 3236, 3236
Zero-point energy: 425.4 kJ/mol
Entropy at 298.15 K (vibrations below 60 cm^-1 counted as 60): 475.2 J/(mol K)
Rotational constants (GHz): 1.182, 0.243, 0.211